## Geometry (calculated, isolated molecules, Å, at the energy minimum)

### O=C(Oc1ccno1)[C@@H]1CS[C@H]2COCC[C@H]2C1, C12H15NO4S

Rotational constants (GHz): 1.050, 0.167, 0.152

33
O=C(Oc1ccno1)[C@@H]1CS[C@H]2COCC[C@H]2C1 C12H15NO4S
C 0.793 -0.211 -3.936
O -0.158 0.787 -4.227
H 1.806 0.174 -4.117
C 0.716 -0.687 -2.490
H 0.859 1.014 0.544
H -0.484 -0.307 7.006
C -0.467 -0.944 1.777
C -0.395 -0.740 4.796
C 0.776 0.116 -0.071
H 1.035 2.347 -3.604
H 1.627 -0.527 0.174
H -0.704 2.663 -3.745
H 1.534 -1.393 -2.316
O -0.222 -1.996 2.289
C 0.857 0.510 -1.545
H 0.604 -1.031 -4.626
C -0.701 0.169 3.837
C -0.604 0.010 5.983
C 0.034 1.935 -3.417
H -0.085 -1.756 4.674
H -1.534 -2.483 -0.188
H -1.372 0.001 0.123
H -1.151 1.284 -1.766
H 0.218 -2.574 -0.324
C -0.508 -0.641 0.304
C -0.647 -1.930 -0.492
S -0.841 -1.587 -2.251
O -0.733 0.202 2.490
O -1.057 1.343 4.358
N -0.994 1.236 5.754
C -0.125 1.608 -1.942
H 0.055 2.504 -1.344
H 1.869 0.904 -1.706

### O=C(Oc1ccoc1)[C@@H]1CCOCCN1, C10H13NO4

Rotational constants (GHz): 1.887, 0.267, 0.243

28
O=C(Oc1ccoc1)[C@@H]1CCOCCN1 C10H13NO4
C 2.959 -0.550 -0.761
H -3.376 1.857 2.011
O -1.303 0.259 1.047
H 1.055 0.162 -3.135
H 0.606 1.872 -3.100
O 2.272 1.414 -2.047
C 0.977 1.044 -2.496
C 3.174 0.323 -1.982
H -2.196 -2.294 2.427
C -2.639 -1.321 2.446
H 3.622 -1.413 -0.833
H -5.059 0.392 3.607
O -3.775 -1.170 3.185
O -0.354 -1.784 1.055
H 3.239 0.019 0.136
H 1.199 0.731 0.415
C 0.669 -0.001 -0.212
H -0.836 0.195 -1.758
C 0.002 0.771 -1.357
C -3.320 0.818 2.281
N 1.583 -1.024 -0.686
C -0.364 -0.640 0.688
C -4.168 0.121 3.073
C -2.329 -0.126 1.877
H -0.398 1.703 -0.963
H 4.174 0.754 -1.954
H 1.511 -1.828 -0.077
H 3.077 -0.284 -2.887

### O=C(Oc1ccoc1)[C@@H]1CNCCCS1, C10H13NO3S

Rotational constants (GHz): 1.603, 0.243, 0.237

28
O=C(Oc1ccoc1)[C@@H]1CNCCCS1 C10H13NO3S
C 1.653 -1.793 -0.922
H -3.651 0.345 -0.844
H -5.983 0.220 2.525
C -0.841 0.413 0.256
C -2.956 0.357 1.287
C 0.628 0.372 0.591
H 0.966 -1.372 -1.658
C 1.421 1.169 -0.446
C -3.793 0.330 0.216
S 1.086 -1.382 0.746
C 3.342 0.065 -1.458
C -5.036 0.265 2.023
O -1.587 0.417 1.383
H 1.012 0.942 -1.435
H 3.706 -1.723 -0.330
H 3.456 -1.970 -2.059
H 2.879 0.326 -2.421
H 1.214 2.224 -0.260
C 3.106 -1.412 -1.186
O -5.079 0.273 0.669
H 1.539 -2.876 -0.968
H 4.415 0.230 -1.559
C -3.759 0.315 2.466
O -1.300 0.417 -0.856
N 2.854 0.935 -0.392
H -3.414 0.320 3.484
H 0.784 0.778 1.589
H 3.338 1.818 -0.442

### O=C(Oc1ccon1)[C@@H]1CC[C@@H]2CCSC[C@@H]2C1, C13H17NO3S

Rotational constants (GHz): 0.628, 0.259, 0.208

35
O=C(Oc1ccon1)[C@@H]1CC[C@@H]2CCSC[C@@H]2C1 C13H17NO3S
H -2.474 0.233 -0.978
H 3.127 1.901 5.028
O 1.136 2.051 4.552
H -2.111 -1.923 -0.144
H 3.088 -0.211 3.242
C 0.511 -2.264 -0.838
H -2.575 1.492 -2.906
C -0.533 0.779 -3.018
C -0.744 -0.415 -2.071
O 0.247 -0.402 2.350
C 0.875 -0.935 1.254
C -1.452 -1.145 0.251
O 2.029 -0.740 0.999
H -0.131 -3.050 -1.242
H -0.552 0.429 -4.053
H -0.251 -2.673 1.139
C 2.340 1.470 4.436
H 0.458 1.206 -2.848
H -1.882 -0.807 1.192
C -1.560 1.882 -2.826
H 0.272 1.251 -0.189
C -0.818 1.296 -0.215
C -1.427 0.006 -0.758
N 0.236 1.390 3.730
S -1.337 2.718 -1.228
H 1.498 -2.696 -0.677
H 1.318 -0.376 -1.451
C 0.937 0.446 3.161
C 0.598 -1.107 -1.826
H -1.414 -1.134 -2.556
H -1.169 1.504 0.796
C -0.090 -1.808 0.487
H 0.993 -1.462 -2.780
C 2.298 0.436 3.565
H -1.442 2.661 -3.577

### O=C(Oc1ccon1)[C@@H]1CC[C@@H]2CCSC[C@H]2C1, C13H17NO3S

Rotational constants (GHz): 1.403, 0.136, 0.130

35
O=C(Oc1ccon1)[C@@H]1CC[C@@H]2CCSC[C@H]2C1 C13H17NO3S
C -1.583 0.794 0.789
H -3.603 1.233 -1.150
H -1.268 -0.885 -2.162
H -1.607 0.832 -2.230
N 4.677 -2.329 -0.604
C -1.213 0.042 -1.588
S -4.170 1.330 1.707
O 6.039 -2.067 -0.643
C 2.104 -0.174 0.303
C 6.234 -0.751 -0.475
C 5.058 -0.102 -0.322
C 0.623 -0.301 0.077
C -3.557 0.223 -0.736
H -2.083 1.425 2.795
H -4.539 -0.875 0.853
H 4.877 0.940 -0.150
H -5.556 0.341 0.082
H 0.405 -1.367 -0.002
H 0.903 0.012 -2.054
H 0.395 1.435 -1.154
C 4.119 -1.164 -0.414
H -1.540 1.824 0.422
H -2.077 -1.123 0.012
O 2.667 0.653 0.961
C -2.485 0.773 2.018
C -0.174 0.340 1.215
H -2.524 -0.240 2.427
O 2.758 -1.145 -0.411
C 0.248 0.357 -1.254
H -3.858 -0.466 -1.531
H -0.258 -0.376 2.036
H 0.385 1.193 1.599
C -2.113 -0.086 -0.346
H 7.258 -0.424 -0.483
C -4.542 0.126 0.416

### O=C(Oc1ccon1)c1ccccc1, C10H7NO3

Rotational constants (GHz): 2.474, 0.335, 0.297

21
O=C(Oc1ccon1)c1ccccc1 C10H7NO3
O 1.228 -0.185 -0.329
H 2.384 -1.739 1.953
C -0.968 1.269 -0.994
O 4.402 -1.407 -0.587
C -2.257 0.039 0.644
H 4.944 -2.384 1.134
C 2.892 -1.518 1.038
C -2.097 2.011 -1.316
H -0.031 1.448 -1.499
C 0.117 -0.538 0.384
C -3.301 1.770 -0.662
H -4.177 2.350 -0.915
O 0.108 -1.401 1.218
H -2.294 -0.732 1.399
C 2.407 -0.824 -0.104
C -3.381 0.783 0.317
N 3.282 -0.748 -1.070
C -1.050 0.283 -0.011
H -2.038 2.775 -2.077
H -4.317 0.597 0.823
C 4.146 -1.849 0.653